## Heats of reaction (calculated, gas phase, 298.15 K, ±0.5 kcal/mol)

reaction	type	ΔH (kcal/mol)
NC(=O)NCCO = NC(=O)NCC=O + hydrogen, [H][H]	loss of hydrogen from the alcohol	18.1
NC(=O)NCCO + methane, C = CCNC(N)=O + methanol, CO	exchange of groups with methane	7.4
NC(=O)NCCO + water, O = NC(=O)O + ethanolamine, NCCO	hydrolysis of the C(=O)-N bond	3.6
NC(=O)NCCO = C=CNC(N)=O + water, O	loss of water	6.9
NC(=O)NCO + water, O = ammonia, N + O=C(O)NCO	hydrolysis of the C(=O)-N bond	0.0
NC(=O)NCO + chlorine, ClCl = NC(=O)NC(O)Cl + hydrogen chloride, Cl	chlorination of a saturated carbon	-31.3
NC(=O)NCO = NC(=O)NC=O + hydrogen, [H][H]	loss of hydrogen from the alcohol	6.0
NC(=O)NCO + water, O = NC(=O)O + NCO	hydrolysis of the C(=O)-N bond	4.6
NC(=O)NCl + water, O = NC(=O)O + NCl	hydrolysis of the C(=O)-N bond	-1.3
NC(=O)NCl + water, O = ammonia, N + O=C(O)NCl	hydrolysis of the C(=O)-N bond	3.5